## Calculated conformers (isolated molecules, atoms numbered as in the SMILES, hydrogens last, ±0.1 kcal/mol)

### NC(=O)OB(O)c1nnsc1/N=C/c1cccc(Cl)c1

conformer: shape | ΔE (kcal/mol)
1: H21-N1-C2-O3 -180°; N1-C2-O4-B5 -179°; C2-O4-B5-O6 -1°; O4-B5-O6-H23 -1°; O4-B5-C7-N8 -4°; hydrogen bond O6-H···O3 1.81 Å | 0.00
2: H21-N1-C2-O3 -179°; N1-C2-O4-B5 179°; C2-O4-B5-O6 0°; O4-B5-O6-H23 0°; O4-B5-C7-N8 -177°; hydrogen bond O6-H···O3 1.86 Å | 1.33
3: H21-N1-C2-O3 -167°; N1-C2-O4-B5 160°; C2-O4-B5-O6 143°; O4-B5-O6-H23 177°; O4-B5-C7-N8 174° | 2.65
4: H21-N1-C2-O3 -11°; N1-C2-O4-B5 -151°; C2-O4-B5-O6 -147°; O4-B5-O6-H23 -174°; O4-B5-C7-N8 44° | 6.34

### NC(=O)OC(=O)[C@H]1CCCCC[C@H]1F

1: H15-N1-C2-O3 -176°; N1-C2-O4-C5 -3°; C2-O4-C5-O6 -5°; O4-C5-C7-C8 171°; hydrogen bond N1-H···O6 1.89 Å | 0.00
2: H15-N1-C2-O3 -174°; N1-C2-O4-C5 -4°; C2-O4-C5-O6 -3°; O4-C5-C7-C8 167°; hydrogen bond N1-H···O6 1.89 Å | 1.40
3: H15-N1-C2-O3 -176°; N1-C2-O4-C5 -4°; C2-O4-C5-O6 1°; O4-C5-C7-C8 55°; hydrogen bond N1-H···O6 1.88 Å | 2.61
4: H15-N1-C2-O3 171°; N1-C2-O4-C5 10°; C2-O4-C5-O6 0°; O4-C5-C7-C8 -34°; hydrogen bond N1-H···O6 1.88 Å | 2.89
5: H15-N1-C2-O3 171°; N1-C2-O4-C5 9°; C2-O4-C5-O6 2°; O4-C5-C7-C8 -94°; hydrogen bond N1-H···O6 1.89 Å | 2.94